Computed effects of one substituent (isolated molecules, 298.15 K, ±0.6 kcal/mol)

Bond dissociation enthalpy:

{"substituent": "cyclopropyl", "molecule": "NCc1cccc(C(=O)CC2CC2)c1", "product": "NCc1cc[c]c(C(=O)CC2CC2)c1 + [H]", "bond_dissociation_enthalpy_kcal_per_mol": 111.8}
{"substituent": "mercapto", "molecule": "NCc1cccc(C(=O)CS)c1", "product": "NCc1cc[c]c(C(=O)CS)c1 + [H]", "bond_dissociation_enthalpy_kcal_per_mol": 112.1}
{"substituent": "hydroxy", "molecule": "NCc1cccc(C(=O)CO)c1", "product": "NCc1cc[c]c(C(=O)CO)c1 + [H]", "bond_dissociation_enthalpy_kcal_per_mol": 112.3}
{"substituent": "trifluoromethyl", "molecule": "NCc1cccc(C(=O)CC(F)(F)F)c1", "product": "NCc1cc[c]c(C(=O)CC(F)(F)F)c1 + [H]", "bond_dissociation_enthalpy_kcal_per_mol": 112.0}
{"substituent": "bromo", "molecule": "NCc1cccc(C(=O)CBr)c1", "product": "NCc1cc[c]c(C(=O)CBr)c1 + [H]", "bond_dissociation_enthalpy_kcal_per_mol": 112.3}
{"substituent": "methyl", "molecule": "CCC(=O)c1cccc(CN)c1", "product": "CCC(=O)c1[c]ccc(CN)c1 + [H]", "bond_dissociation_enthalpy_kcal_per_mol": 111.9}
{"substituent": "cyano", "molecule": "N#CCC(=O)c1cccc(CN)c1", "product": "N#CCC(=O)c1[c]ccc(CN)c1 + [H]", "bond_dissociation_enthalpy_kcal_per_mol": 112.4}
{"substituent": "acetamido", "molecule": "CC(=O)NCC(=O)c1cccc(CN)c1", "product": "CC(=O)NCC(=O)c1[c]ccc(CN)c1 + [H]", "bond_dissociation_enthalpy_kcal_per_mol": 112.3}

{"substituent": "dimethylamino", "molecule": "CN(C)c1cccc(NC(=O)CC(=O)O)c1", "product": "CN(C)c1cccc([NH])c1 + O=[C]CC(=O)O", "bond_dissociation_enthalpy_kcal_per_mol": 87.7}
{"substituent": "hydroxy", "molecule": "O=C(O)CC(=O)Nc1cccc(O)c1", "product": "O=[C]CC(=O)O + [NH]c1cccc(O)c1", "bond_dissociation_enthalpy_kcal_per_mol": 87.6}
{"substituent": "hydroxymethyl", "molecule": "O=C(O)CC(=O)Nc1cccc(CO)c1", "product": "O=[C]CC(=O)O + [NH]c1cccc(CO)c1", "bond_dissociation_enthalpy_kcal_per_mol": 87.2}
{"substituent": "methoxy", "molecule": "COc1cccc(NC(=O)CC(=O)O)c1", "product": "COc1cccc([NH])c1 + O=[C]CC(=O)O", "bond_dissociation_enthalpy_kcal_per_mol": 87.1}
{"substituent": "trifluoromethyl", "molecule": "O=C(O)CC(=O)Nc1cccc(C(F)(F)F)c1", "product": "O=[C]CC(=O)O + [NH]c1cccc(C(F)(F)F)c1", "bond_dissociation_enthalpy_kcal_per_mol": 88.2}
{"substituent": "acetoxy", "molecule": "CC(=O)Oc1cccc(NC(=O)CC(=O)O)c1", "product": "CC(=O)Oc1cccc([NH])c1 + O=[C]CC(=O)O", "bond_dissociation_enthalpy_kcal_per_mol": 87.5}
{"substituent": "methoxycarbonyl", "molecule": "COC(=O)c1cccc(NC(=O)CC(=O)O)c1", "product": "COC(=O)c1cccc([NH])c1 + O=[C]CC(=O)O", "bond_dissociation_enthalpy_kcal_per_mol": 87.9}
{"substituent": "bromo", "molecule": "O=C(O)CC(=O)Nc1cccc(Br)c1", "product": "O=[C]CC(=O)O + [NH]c1cccc(Br)c1", "bond_dissociation_enthalpy_kcal_per_mol": 87.6}

Proton affinity:

{"substituent": "methyl", "molecule": "CCC(N)CC=O", "product": "CCC([NH3+])CC=O", "proton_affinity_kcal_per_mol": 224.8}
{"substituent": "dimethylamino", "molecule": "CN(C)CC(N)CC=O", "product": "CN(C)CC([NH3+])CC=O", "proton_affinity_kcal_per_mol": 231.0}
{"substituent": "cyano", "molecule": "N#CCC(N)CC=O", "product": "N#CCC([NH3+])CC=O", "proton_affinity_kcal_per_mol": 215.1}
{"substituent": "bromo", "molecule": "NC(CBr)CC=O", "product": "[NH3+]C(CBr)CC=O", "proton_affinity_kcal_per_mol": 220.9}
{"substituent": "trifluoromethyl", "molecule": "NC(CC=O)CC(F)(F)F", "product": "[NH3+]C(CC=O)CC(F)(F)F", "proton_affinity_kcal_per_mol": 217.7}
{"substituent": "isopropyl", "molecule": "CC(C)CC(N)CC=O", "product": "CC(C)CC([NH3+])CC=O", "proton_affinity_kcal_per_mol": 226.8}
{"substituent": "formyl", "molecule": "NC(CC=O)CC=O", "product": "[NH3+]C(CC=O)CC=O", "proton_affinity_kcal_per_mol": 225.9}
{"substituent": "ethynyl", "molecule": "C#CCC(N)CC=O", "product": "C#CCC([NH3+])CC=O", "proton_affinity_kcal_per_mol": 224.1}